# Computed effects of one substituent (isolated molecules, 298.15 K, machine-learned potential, ±0.6 kcal/mol)

## Bond dissociation enthalpy

substituent: molecule, product, bond dissociation enthalpy (kcal/mol)
- acetoxy: CC(=O)OCC(N)O, CC(=O)OC[C](N)O + [H], 91.3
- amino: NCC(N)O, NC[C](N)O + [H], 93.0
- carboxy: NC(O)CC(=O)O, N[C](O)CC(=O)O + [H], 93.4
- methyl: CCC(N)O, CC[C](N)O + [H], 93.8
- acetyl: CC(=O)CC(N)O, CC(=O)C[C](N)O + [H], 93.9
- 2-thienyl: NC(O)Cc1cccs1, N[C](O)Cc1cccs1 + [H], 93.9
- phenyl: NC(O)Cc1ccccc1, N[C](O)Cc1ccccc1 + [H], 94.0
- formyl: NC(O)CC=O, N[C](O)CC=O + [H], 94.1
- 4-pyridyl: NC(O)Cc1ccncc1, N[C](O)Cc1ccncc1 + [H], 94.3
- hydroxy: NC(O)CO, N[C](O)CO + [H], 94.4
- 2-furyl: NC(O)Cc1ccco1, N[C](O)Cc1ccco1 + [H], 94.5
- dihydroxyboryl: NC(O)CB(O)O, N[C](O)CB(O)O + [H], 94.7

## Esterification with methanol with CO

substituent: molecule, product, reaction enthalpy (kcal/mol)
- propargyl: C#CCC(Nc1ccc([N+](=O)[O-])cc1)C(=O)O, C#CCC(Nc1ccc([N+](=O)[O-])cc1)C(=O)OC + O, -6.5
- ethynyl: C#CC(Nc1ccc([N+](=O)[O-])cc1)C(=O)O, C#CC(Nc1ccc([N+](=O)[O-])cc1)C(=O)OC + O, -5.8
- methoxycarbonyl: COC(=O)C(Nc1ccc([N+](=O)[O-])cc1)C(=O)O, COC(=O)C(Nc1ccc([N+](=O)[O-])cc1)C(=O)OC + O, -5.7
- methoxymethyl: COCC(Nc1ccc([N+](=O)[O-])cc1)C(=O)O, COCC(Nc1ccc([N+](=O)[O-])cc1)C(=O)OC + O, -5.6
- H: O=C(O)CNc1ccc([N+](=O)[O-])cc1, COC(=O)CNc1ccc([N+](=O)[O-])cc1 + O, -5.4
- acetamido: CC(=O)NC(Nc1ccc([N+](=O)[O-])cc1)C(=O)O, COC(=O)C(NC(C)=O)Nc1ccc([N+](=O)[O-])cc1 + O, -0.7

## Proton affinity

substituent: molecule, product, proton affinity (kcal/mol)
- nitro: CC(=O)ON1CCC([N+](=O)[O-])CC1, CC(=O)O[NH+]1CCC([N+](=O)[O-])CC1, 217.5
- trifluoromethyl: CC(=O)ON1CCC(C(F)(F)F)CC1, CC(=O)O[NH+]1CCC(C(F)(F)F)CC1, 219.8
- mercapto: CC(=O)ON1CCC(S)CC1, CC(=O)O[NH+]1CCC(S)CC1, 222.7
- fluoro: CC(=O)ON1CCC(F)CC1, CC(=O)O[NH+]1CCC(F)CC1, 222.9
- bromo: CC(=O)ON1CCC(Br)CC1, CC(=O)O[NH+]1CCC(Br)CC1, 223.0
- carboxy: CC(=O)ON1CCC(C(=O)O)CC1, CC(=O)O[NH+]1CCC(C(=O)O)CC1, 224.3
- vinyl: C=CC1CCN(OC(C)=O)CC1, C=CC1CC[NH+](OC(C)=O)CC1, 226.0
- methyl: CC(=O)ON1CCC(C)CC1, CC(=O)O[NH+]1CCC(C)CC1, 227.0
- ethyl: CCC1CCN(OC(C)=O)CC1, CCC1CC[NH+](OC(C)=O)CC1, 227.6
- cyclopropyl: CC(=O)ON1CCC(C2CC2)CC1, CC(=O)O[NH+]1CCC(C2CC2)CC1, 227.7
- hydroxymethyl: CC(=O)ON1CCC(CO)CC1, CC(=O)O[NH+]1CCC(CO)CC1, 228.4
- amino: CC(=O)ON1CCC(N)CC1, CC(=O)O[NH+]1CCC(N)CC1, 228.6